Geometry, calculated (isolated molecules, Å, at the energy minimum)

O=C(CCc1ccccc1)[C@H](O)CF, C11H13FO2:

Rotational constants (GHz): 0.968, 0.543, 0.499

27
O=C(CCc1ccccc1)[C@H](O)CF
O 2.009 0.510 -1.642
C 1.756 -0.372 -0.846
C 1.982 -0.195 0.635
C 1.368 1.121 1.130
C -0.121 1.141 0.906
C -0.668 1.807 -0.191
C -2.036 1.755 -0.444
C -2.874 1.033 0.399
C -2.339 0.370 1.499
C -0.973 0.426 1.749
C 1.192 -1.684 -1.367
O 1.101 -1.641 -2.762
C -0.202 -1.982 -0.816
F -0.113 -2.474 0.479
H 3.064 -0.185 0.792
H 1.571 -1.043 1.180
H 1.590 1.231 2.191
H 1.834 1.951 0.602
H -0.015 2.358 -0.855
H -2.444 2.275 -1.299
H -3.935 0.988 0.201
H -2.984 -0.192 2.160
H -0.561 -0.101 2.601
H 1.858 -2.493 -1.042
H 1.422 -0.763 -3.015
H -0.649 -2.749 -1.443
H -0.834 -1.094 -0.802

O=C(CCc1ccccc1)[C@H](O)c1ccncc1, C15H15NO2:

Rotational constants (GHz): 0.528, 0.472, 0.331

33
O=C(CCc1ccccc1)[C@H](O)c1ccncc1
O 1.000 -1.344 -2.431
C 0.670 -1.702 -1.321
C 1.626 -1.705 -0.156
C 2.515 -0.460 -0.149
C 1.714 0.799 0.060
C 1.433 1.653 -1.004
C 0.670 2.801 -0.810
C 0.173 3.104 0.452
C 0.440 2.252 1.520
C 1.206 1.110 1.323
C -0.766 -2.178 -1.101
O -1.435 -2.227 -2.326
C -1.450 -1.245 -0.125
C -1.647 -1.594 1.205
C -2.252 -0.678 2.058
N -2.659 0.534 1.676
C -2.464 0.857 0.394
C -1.873 0.013 -0.537
H 1.071 -1.792 0.778
H 2.238 -2.606 -0.259
H 3.050 -0.404 -1.095
H 3.255 -0.566 0.646
H 1.812 1.414 -1.989
H 0.466 3.457 -1.645
H -0.421 3.994 0.604
H 0.045 2.474 2.501
H 1.414 0.455 2.160
H -0.718 -3.178 -0.652
H -0.795 -1.912 -2.982
H -1.352 -2.567 1.575
H -2.423 -0.932 3.097
H -2.794 1.844 0.098
H -1.750 0.328 -1.564

O=C(CCl)[C@H](O)Cc1ccccc1, C10H11ClO2:

Rotational constants (GHz): 1.058, 0.493, 0.413

24
O=C(CCl)[C@H](O)Cc1ccccc1
O 0.514 2.202 -1.483
C 0.324 1.040 -1.768
C 1.510 0.174 -2.127
Cl 1.150 -1.072 -3.345
C -1.079 0.463 -1.709
O -1.968 1.467 -1.296
C -1.168 -0.758 -0.779
C -0.520 -0.562 0.566
C 0.590 -1.326 0.927
C 1.219 -1.142 2.155
C 0.741 -0.184 3.041
C -0.371 0.577 2.695
C -1.000 0.389 1.470
H 1.849 -0.332 -1.225
H 2.301 0.810 -2.510
H -1.338 0.134 -2.720
H -1.439 2.270 -1.195
H -0.720 -1.616 -1.280
H -2.232 -0.964 -0.665
H 0.957 -2.084 0.245
H 2.074 -1.747 2.417
H 1.226 -0.036 3.995
H -0.753 1.318 3.384
H -1.866 0.979 1.206

O=C(CCl)[C@H](O)c1ccc(F)cc1, C9H8ClFO2:

Rotational constants (GHz): 1.098, 0.432, 0.352

21
O=C(CCl)[C@H](O)c1ccc(F)cc1
O 2.761 -1.154 0.902
C 1.896 -1.014 0.067
C 1.165 -2.216 -0.486
Cl 1.194 -2.227 -2.266
C 1.498 0.388 -0.390
O 2.311 1.327 0.256
C 0.031 0.609 -0.088
C -0.932 0.455 -1.081
C -2.283 0.618 -0.791
C -2.643 0.940 0.504
F -3.943 1.106 0.792
C -1.710 1.109 1.513
C -0.366 0.939 1.207
H 1.652 -3.118 -0.131
H 0.123 -2.194 -0.178
H 1.644 0.440 -1.472
H 2.927 0.820 0.802
H -0.629 0.209 -2.089
H -3.044 0.510 -1.549
H -2.038 1.371 2.507
H 0.385 1.083 1.971

O=C(CCl)[C@H](O)c1ccco1, C7H7ClO3:

Rotational constants (GHz): 1.269, 0.776, 0.598

18
O=C(CCl)[C@H](O)c1ccco1
O -1.776 -0.181 2.216
C -1.484 0.006 1.059
C -1.758 1.338 0.399
Cl -2.547 1.139 -1.184
C -0.765 -1.083 0.264
O -0.584 -2.214 1.070
C 0.517 -0.533 -0.259
C 1.029 -0.397 -1.506
C 2.294 0.258 -1.351
C 2.443 0.470 -0.021
O 1.367 0.002 0.664
H -2.410 1.922 1.038
H -0.819 1.861 0.231
H -1.384 -1.333 -0.602
H -0.902 -1.970 1.950
H 0.564 -0.724 -2.419
H 2.993 0.526 -2.122
H 3.222 0.911 0.573

O=C(CF)[C@H](O)c1ccncc1, C8H8FNO2:

Rotational constants (GHz): 1.466, 0.719, 0.574

20
O=C(CF)[C@H](O)c1ccncc1
O 1.575 -2.414 0.136
C 1.319 -1.371 -0.422
C 0.885 -1.373 -1.869
F 1.148 -0.156 -2.465
C 1.381 -0.055 0.346
O 1.945 -0.288 1.604
C -0.027 0.502 0.451
C -0.508 1.450 -0.443
C -1.817 1.898 -0.303
N -2.651 1.470 0.647
C -2.174 0.562 1.502
C -0.884 0.050 1.449
H -0.187 -1.562 -1.920
H 1.425 -2.154 -2.399
H 1.997 0.646 -0.221
H 2.073 -1.244 1.672
H 0.118 1.838 -1.234
H -2.212 2.641 -0.983
H -2.859 0.229 2.271
H -0.546 -0.668 2.181